Conformers of C[S@@](=O)CB[C@H]1CO1, computed (gas phase, atoms numbered as in the SMILES, hydrogens last, machine-learned potential, ±0.4 kJ/mol)

conformer  shape                                                  energy above the lowest (kJ/mol)
1          C1-S2-C4-B5 -168°; S2-C4-B5-C6 119°; C4-B5-C6-C7 -59°  0.0
2          C1-S2-C4-B5 -171°; S2-C4-B5-C6 -3°; C4-B5-C6-C7 129°   9.7
3          C1-S2-C4-B5 62°; S2-C4-B5-C6 -146°; C4-B5-C6-C7 127°   12.0
4          C1-S2-C4-B5 -60°; S2-C4-B5-C6 -72°; C4-B5-C6-C7 123°   12.6

17
C[S@@](=O)CB[C@H]1CO1 conformer 1, 0.0 kJ/mol
C -0.823 -2.369 1.342
S 0.544 -1.214 1.220
O 1.251 -1.541 -0.048
C -0.430 0.260 0.865
B 0.552 1.401 0.412
C 0.423 2.021 -0.986
C 0.562 1.013 -2.081
O -0.688 1.606 -1.817
H -1.373 -2.352 0.403
H -0.393 -3.353 1.510
H -1.460 -2.088 2.178
H -0.920 0.544 1.802
H -1.178 0.013 0.111
H 1.437 1.746 1.132
H 0.790 3.010 -1.232
H 1.053 1.340 -2.988
H 0.653 -0.037 -1.824

17
C[S@@](=O)CB[C@H]1CO1 conformer 2, 9.7 kJ/mol
C -0.975 -2.176 -1.910
S -1.133 -0.849 -0.713
O -1.019 -1.475 0.629
C 0.455 -0.070 -1.029
B 0.821 1.056 0.005
C -0.095 1.520 1.148
C 0.563 1.547 2.485
O 0.274 2.751 1.825
H -1.868 -2.790 -1.832
H -0.093 -2.761 -1.657
H -0.896 -1.755 -2.911
H 1.222 -0.851 -1.016
H 0.447 0.358 -2.038
H 1.897 1.560 -0.079
H -1.159 1.321 1.184
H 1.616 1.307 2.572
H -0.057 1.309 3.339

17
C[S@@](=O)CB[C@H]1CO1 conformer 3, 12.0 kJ/mol
C -2.111 -0.401 -0.593
S -1.114 -1.788 -1.157
O -1.404 -1.943 -2.600
C 0.472 -0.943 -1.013
B 0.830 -0.507 0.445
C 1.622 0.783 0.712
C 0.978 1.720 1.682
O 2.130 1.011 2.048
H -1.887 -0.188 0.452
H -3.151 -0.698 -0.694
H -1.903 0.460 -1.227
H 0.487 -0.146 -1.761
H 1.209 -1.693 -1.324
H 0.449 -1.138 1.382
H 2.219 1.269 -0.052
H 1.106 2.780 1.508
H 0.069 1.422 2.192

17
C[S@@](=O)CB[C@H]1CO1 conformer 4, 12.6 kJ/mol
C -1.088 1.791 -0.889
S 0.625 1.396 -1.282
O 1.391 1.553 -0.025
C 0.401 -0.389 -1.578
B -0.149 -1.121 -0.299
C 0.754 -1.346 0.918
C 0.208 -0.769 2.179
O 0.253 -2.160 2.008
H -1.732 1.493 -1.715
H -1.131 2.867 -0.749
H -1.375 1.287 0.032
H 1.407 -0.714 -1.849
H -0.240 -0.461 -2.458
H -1.300 -1.419 -0.211
H 1.836 -1.332 0.860
H -0.785 -0.335 2.189
H 0.924 -0.342 2.870